Conformers of CC[C@]12[C@@H](C)N[C@H](NN)C[C@]1(C=O)CCC[C@H]2S, computed (gas phase, atoms numbered as in the SMILES, hydrogens last, ±0.1 kcal/mol)

{"conformer": "1", "shape": "C1-C2-C3-C4 -72°; N6-C7-N8-N9 71°; C7-N8-N9-H31 -86°; C10-C11-C12-O13 -54°; C16-C17-S18-H43 -67°", "energy_above_the_lowest_kcal_per_mol": 0.00}
{"conformer": "2", "shape": "C1-C2-C3-C4 -73°; N6-C7-N8-N9 168°; C7-N8-N9-H31 87°; C10-C11-C12-O13 -58°; C16-C17-S18-H43 -57°", "energy_above_the_lowest_kcal_per_mol": 1.59}
{"conformer": "3", "shape": "C1-C2-C3-C4 -73°; N6-C7-N8-N9 173°; C7-N8-N9-H31 -83°; C10-C11-C12-O13 -60°; C16-C17-S18-H43 -56°", "energy_above_the_lowest_kcal_per_mol": 2.27}
{"conformer": "4", "shape": "C1-C2-C3-C4 -68°; N6-C7-N8-N9 172°; C7-N8-N9-H31 -154°; C10-C11-C12-O13 -99°; C16-C17-S18-H43 27°", "energy_above_the_lowest_kcal_per_mol": 3.79}
{"conformer": "5", "shape": "C1-C2-C3-C4 -75°; N6-C7-N8-N9 70°; C7-N8-N9-H31 32°; C10-C11-C12-O13 179°; C16-C17-S18-H43 74°", "energy_above_the_lowest_kcal_per_mol": 3.93}